Calculated acidities (isolated molecules, 298.15 K, ±0.02 eV):

COCOC(=O)C(O)C1CC1

ion formed	atom	deprotonation enthalpy (eV)
COCOC(=O)C([O-])C1CC1	O	15.702
COCOC(=O)[C-](O)C1CC1	C	15.799

CC(=O)CC(S)CCCc1ccccc1

ion formed	atom	deprotonation enthalpy (eV)
CC(=O)CC([S-])CCCc1ccccc1	S	14.845
CC(=O)[CH-]C(S)CCCc1ccccc1	C	15.353
[CH2-]C(=O)CC(S)CCCc1ccccc1	C	15.423

CC(C)(C)CC(=O)CC1CC1

ion formed	atom	deprotonation enthalpy (eV)
CC(C)(C)[CH-]C(=O)CC1CC1	C	15.681
CC(C)(C)CC(=O)[CH-]C1CC1	C	15.685

CC(NC(=O)c1ccccc1)N(C)C

ion formed	atom	deprotonation enthalpy (eV)
CC([N-]C(=O)c1ccccc1)N(C)C	N	15.154

Cc1ccc(C2=CC2C#N)cc1

ion formed	atom	deprotonation enthalpy (eV)
Cc1ccc(C2=C[C-]2C#N)cc1	C	16.553